Computed reaction enthalpies from bond strengths (isolated molecules, 298.15 K, bond dissociation enthalpies in kJ/mol, ±2 kJ/mol)

Sc1ncc(Br)s1 + C (methane) -> CBr (bromomethane) + Sc1nccs1; broken Br-C in Sc1ncc(Br)s1 349.9, C-H in C (methane) 438.0; formed Br-C in CBr (bromomethane) 293.5, C-H in Sc1nccs1 497.1; ΔH 787.9 - 790.6 = -2.7 kJ/mol

CSC1CCCC(NC(C)=O)C1 + CCl (chloromethane) -> CNC(C)=O (N-methylacetamide) + CSC1CCCC(Cl)C1; broken N-C in CSC1CCCC(NC(C)=O)C1 404.4, C-Cl in CCl (chloromethane) 349.7; formed N-C in CNC(C)=O (N-methylacetamide) 394.4, C-Cl in CSC1CCCC(Cl)C1 359.0; ΔH 754.1 - 753.4 = 0.7 kJ/mol